Computed conformers (gas phase, atoms numbered as in the SMILES, hydrogens last, from a machine-learned potential, ±0.4 kJ/mol):

OCC[C@@H]1CC[C@H](c2ccc(F)cc2)C1

| conformer | shape | energy above the lowest (kJ/mol) |
| --- | --- | --- |
| 1 | H16-O1-C2-C3 179°; O1-C2-C3-C4 60°; C2-C3-C4-C5 -179°; C6-C7-C8-C9 -53° | 0.00 |
| 2 | H16-O1-C2-C3 -179°; O1-C2-C3-C4 -61°; C2-C3-C4-C5 -62°; C6-C7-C8-C9 -52° | 0.37 |
| 3 | H16-O1-C2-C3 -179°; O1-C2-C3-C4 -61°; C2-C3-C4-C5 -61°; C6-C7-C8-C9 -133° | 2.28 |
| 4 | H16-O1-C2-C3 59°; O1-C2-C3-C4 180°; C2-C3-C4-C5 -65°; C6-C7-C8-C9 129° | 2.43 |
| 5 | H16-O1-C2-C3 -61°; O1-C2-C3-C4 180°; C2-C3-C4-C5 -180°; C6-C7-C8-C9 128° | 2.49 |

OCC[C@@H]1CC[C@@H](c2ccncc2)C1

| conformer | shape | energy above the lowest (kJ/mol) |
| --- | --- | --- |
| 1 | H15-O1-C2-C3 179°; O1-C2-C3-C4 59°; C2-C3-C4-C5 178°; C6-C7-C8-C9 71° | 0.00 |
| 2 | H15-O1-C2-C3 -64°; O1-C2-C3-C4 -59°; C2-C3-C4-C5 -64°; C6-C7-C8-C9 66° | 2.02 |
| 3 | H15-O1-C2-C3 178°; O1-C2-C3-C4 178°; C2-C3-C4-C5 -179°; C6-C7-C8-C9 66° | 2.62 |
| 4 | H15-O1-C2-C3 -178°; O1-C2-C3-C4 -178°; C2-C3-C4-C5 -64°; C6-C7-C8-C9 69° | 3.23 |
| 5 | H15-O1-C2-C3 60°; O1-C2-C3-C4 179°; C2-C3-C4-C5 -64°; C6-C7-C8-C9 68° | 3.39 |

OCC[C@@H]1CC[C@H](c2ccncc2)C1

| conformer | shape | energy above the lowest (kJ/mol) |
| --- | --- | --- |
| 1 | H15-O1-C2-C3 179°; O1-C2-C3-C4 60°; C2-C3-C4-C5 177°; C6-C7-C8-C9 131° | 0.00 |
| 2 | H15-O1-C2-C3 -178°; O1-C2-C3-C4 -60°; C2-C3-C4-C5 -62°; C6-C7-C8-C9 -51° | 0.11 |
| 3 | H15-O1-C2-C3 -63°; O1-C2-C3-C4 -58°; C2-C3-C4-C5 -64°; C6-C7-C8-C9 131° | 1.16 |
| 4 | H15-O1-C2-C3 177°; O1-C2-C3-C4 59°; C2-C3-C4-C5 180°; C6-C7-C8-C9 47° | 2.40 |
| 5 | H15-O1-C2-C3 -180°; O1-C2-C3-C4 -178°; C2-C3-C4-C5 -65°; C6-C7-C8-C9 -52° | 2.42 |

S[C@@H]1CC[C@H]([C@@H]2CO2)C1

| conformer | shape | energy above the lowest (kJ/mol) |
| --- | --- | --- |
| 1 | H10-S1-C2-C3 58°; C4-C5-C6-C7 29° | 0.00 |
| 2 | H10-S1-C2-C3 -65°; C4-C5-C6-C7 148° | 0.55 |
| 3 | H10-S1-C2-C3 61°; C4-C5-C6-C7 148° | 0.70 |
| 4 | H10-S1-C2-C3 -177°; C4-C5-C6-C7 27° | 0.85 |
| 5 | H10-S1-C2-C3 -62°; C4-C5-C6-C7 29° | 1.26 |

S[C@@H]1CC[C@H]([C@H]2CO2)C1

| conformer | shape | energy above the lowest (kJ/mol) |
| --- | --- | --- |
| 1 | H10-S1-C2-C3 61°; C4-C5-C6-C7 -142° | 0.00 |
| 2 | H10-S1-C2-C3 -56°; C4-C5-C6-C7 94° | 0.28 |
| 3 | H10-S1-C2-C3 170°; C4-C5-C6-C7 95° | 0.55 |
| 4 | H10-S1-C2-C3 -63°; C4-C5-C6-C7 -141° | 1.46 |
| 5 | H10-S1-C2-C3 61°; C4-C5-C6-C7 -26° | 2.14 |

[SiH3][C@@H]1CC[C@@H]([C@@H]2CO2)C1

| conformer | shape | energy above the lowest (kJ/mol) |
| --- | --- | --- |
| 1 | C4-C5-C6-C7 -96° | 0.00 |
| 2 | C4-C5-C6-C7 151° | 0.50 |
| 3 | C4-C5-C6-C7 20° | 1.74 |
| 4 | C4-C5-C6-C7 158° | 3.28 |
| 5 | C4-C5-C6-C7 36° | 5.28 |